# Conformers, computed (isolated molecules, atoms numbered as in the SMILES, hydrogens last, ±0.1 kcal/mol)

## COC(=O)/C=C\C=C\S(C)(=O)=O

conformer,shape,relative energy (kcal/mol)
1,C1-O2-C3-O4 0°; O2-C3-C5-C6 -177°; C5-C6-C7-C8 -177°; C7-C8-S9-C10 -109°,0.00
2,C1-O2-C3-O4 0°; O2-C3-C5-C6 0°; C5-C6-C7-C8 -180°; C7-C8-S9-C10 -113°,0.87
3,C1-O2-C3-O4 0°; O2-C3-C5-C6 -167°; C5-C6-C7-C8 -38°; C7-C8-S9-C10 -116°,3.28

## COC(=O)/C=C/C=C\[S@](C)=O

conformer,shape,relative energy (kcal/mol)
1,C1-O2-C3-O4 0°; O2-C3-C5-C6 -180°; C5-C6-C7-C8 174°; C7-C8-S9-C10 -109°,0.00
2,C1-O2-C3-O4 -1°; O2-C3-C5-C6 -2°; C5-C6-C7-C8 -180°; C7-C8-S9-C10 124°,0.29
3,C1-O2-C3-O4 0°; O2-C3-C5-C6 -2°; C5-C6-C7-C8 175°; C7-C8-S9-C10 -112°,0.47
4,C1-O2-C3-O4 0°; O2-C3-C5-C6 -178°; C5-C6-C7-C8 -177°; C7-C8-S9-C10 121°,0.51

## COC(=O)/C=C\C=C\[S@](C)=O

conformer,shape,relative energy (kcal/mol)
1,C1-O2-C3-O4 0°; O2-C3-C5-C6 178°; C5-C6-C7-C8 179°; C7-C8-S9-C10 119°,0.00
2,C1-O2-C3-O4 0°; O2-C3-C5-C6 6°; C5-C6-C7-C8 177°; C7-C8-S9-C10 118°,0.51
3,C1-O2-C3-O4 0°; O2-C3-C5-C6 -180°; C5-C6-C7-C8 -177°; C7-C8-S9-C10 -115°,0.54
4,C1-O2-C3-O4 0°; O2-C3-C5-C6 -1°; C5-C6-C7-C8 -178°; C7-C8-S9-C10 -118°,2.18
5,C1-O2-C3-O4 0°; O2-C3-C5-C6 162°; C5-C6-C7-C8 29°; C7-C8-S9-C10 119°,2.58

## COC(=O)/C=C/C=C\SC

conformer,shape,relative energy (kcal/mol)
1,C1-O2-C3-O4 0°; O2-C3-C5-C6 -180°; C5-C6-C7-C8 -177°; C7-C8-S9-C10 -167°,0.00
2,C1-O2-C3-O4 0°; O2-C3-C5-C6 180°; C5-C6-C7-C8 -180°; C7-C8-S9-C10 180°,0.01
3,C1-O2-C3-O4 0°; O2-C3-C5-C6 0°; C5-C6-C7-C8 -177°; C7-C8-S9-C10 -164°,0.45
4,C1-O2-C3-O4 0°; O2-C3-C5-C6 0°; C5-C6-C7-C8 179°; C7-C8-S9-C10 180°,0.46

## COC(=O)/C=C/C=C/[SiH3]

conformer,shape,relative energy (kcal/mol)
1,C1-O2-C3-O4 0°; O2-C3-C5-C6 180°; C5-C6-C7-C8 -180°,0.00
2,C1-O2-C3-O4 0°; O2-C3-C5-C6 0°; C5-C6-C7-C8 -180°,0.60
3,C1-O2-C3-O4 0°; O2-C3-C5-C6 179°; C5-C6-C7-C8 -30°,2.99
4,C1-O2-C3-O4 0°; O2-C3-C5-C6 0°; C5-C6-C7-C8 29°,3.60

19
COC(=O)/C=C/C=C/[SiH3] conformer 1, 0.00 kcal/mol
C -4.300 0.837 0.895
O -2.995 0.303 1.141
C -2.103 0.558 0.168
O -2.366 1.183 -0.830
C -0.788 -0.026 0.496
C 0.244 0.112 -0.349
C 1.564 -0.431 -0.095
C 2.601 -0.290 -0.942
Si 4.285 -0.988 -0.607
H -4.253 1.918 0.801
H -4.711 0.419 -0.021
H -4.899 0.549 1.751
H -0.697 -0.561 1.431
H 0.085 0.661 -1.271
H 1.694 -0.974 0.836
H 2.417 0.263 -1.860
H 4.255 -1.682 0.695
H 5.295 0.089 -0.570
H 4.672 -1.940 -1.667

19
COC(=O)/C=C/C=C/[SiH3] conformer 2, 0.60 kcal/mol
C -3.621 0.636 -1.760
O -2.349 0.416 -1.142
C -2.251 -0.753 -0.486
O -3.153 -1.553 -0.417
C -0.932 -0.959 0.138
C 0.080 -0.081 0.070
C 1.368 -0.312 0.697
C 2.390 0.562 0.640
Si 4.027 0.254 1.454
H -3.827 -0.144 -2.488
H -4.409 0.641 -1.012
H -3.545 1.603 -2.244
H -0.833 -1.895 0.671
H -0.057 0.846 -0.473
H 1.483 -1.248 1.235
H 2.223 1.485 0.089
H 3.977 -1.064 2.117
H 4.314 1.301 2.455
H 5.115 0.265 0.457

19
COC(=O)/C=C/C=C/[SiH3] conformer 3, 2.99 kcal/mol
C -2.945 -2.370 -2.004
O -1.793 -1.955 -1.264
C -1.614 -0.623 -1.225
O -2.353 0.164 -1.763
C -0.406 -0.281 -0.447
C -0.038 0.999 -0.304
C 1.129 1.449 0.454
C 1.651 0.817 1.520
Si 3.143 1.445 2.424
H -2.885 -2.011 -3.028
H -3.849 -1.979 -1.544
H -2.936 -3.453 -1.975
H 0.163 -1.097 -0.027
H -0.637 1.751 -0.804
H 1.574 2.381 0.122
H 1.155 -0.087 1.863
H 2.806 1.770 3.824
H 4.207 0.422 2.438
H 3.629 2.658 1.739

19
COC(=O)/C=C/C=C/[SiH3] conformer 4, 3.60 kcal/mol
C 1.138 -3.875 0.913
O 0.935 -2.525 0.485
C -0.327 -2.086 0.631
O -1.216 -2.766 1.087
C -0.520 -0.696 0.181
C 0.454 0.068 -0.331
C 0.271 1.456 -0.760
C -0.624 2.315 -0.242
Si -0.794 4.061 -0.842
H 2.189 -4.079 0.745
H 0.517 -4.552 0.331
H 0.888 -3.980 1.965
H -1.534 -0.335 0.284
H 1.437 -0.367 -0.460
H 0.941 1.798 -1.542
H -1.248 1.962 0.574
H -2.167 4.317 -1.321
H 0.163 4.270 -1.945
H -0.507 5.014 0.248